Geometry, computed (gas phase, Å, at the energy minimum)

27
C7H13N3O2S2
H -0.958 -2.609 -0.482
H -3.429 0.198 -0.682
H -2.683 -2.230 -0.556
C 1.690 0.305 1.384
H 0.688 -0.384 -0.873
C 1.833 0.393 2.739
C -1.400 -0.505 -0.721
N 2.733 2.007 -0.442
N -0.510 -0.042 2.045
H 2.744 0.574 3.285
H 1.860 2.052 -0.951
N -0.067 -0.049 -0.288
H 2.856 2.772 0.206
H -1.767 -1.880 0.915
H -2.523 0.571 0.789
H -0.563 -1.258 -2.573
H -2.223 1.491 -0.694
S 0.317 0.173 3.459
C 0.319 0.045 1.022
H -2.287 -0.891 -2.646
C -1.332 -0.558 -2.242
O 4.200 0.647 0.980
C -1.720 -1.894 -0.171
O 2.801 -0.406 -0.803
S 2.986 0.547 0.246
C -2.459 0.505 -0.293
H -1.107 0.427 -2.652

Structure: CC(C)(C)Nc1nscc1S(N)(=O)=O

44
C13H27BO3
H 0.791 -0.459 2.561
H -0.519 1.765 -0.972
H 3.143 1.514 -1.340
H 0.928 1.833 0.628
H -4.424 0.758 -0.293
H 2.917 -2.725 -0.734
H -1.938 1.947 3.041
H 4.441 0.474 -1.949
B 0.877 -1.060 0.483
C 1.993 -0.723 -2.376
H -0.242 2.901 1.426
C -0.691 0.797 1.679
H -4.490 -0.987 -0.532
H -0.639 -1.324 2.072
O 1.892 -0.294 0.016
H -2.594 -0.876 -2.103
H -3.849 0.262 -2.629
C -3.819 -0.128 -0.496
C -2.774 -0.302 0.602
H 4.243 0.720 -0.206
H -3.258 -0.369 1.576
C 0.065 -0.551 1.744
H 2.681 -0.867 -3.209
C -1.201 0.927 -0.856
C 3.571 -1.858 -0.779
H -2.250 -1.250 0.437
H 0.955 2.012 2.373
H 4.091 -1.754 0.172
C 2.781 -0.593 -1.081
O 0.606 -2.274 -0.106
C -1.388 1.004 3.028
H 1.314 -1.571 -2.337
H 1.419 0.185 -2.560
C 3.713 0.605 -1.150
C -3.134 0.045 -1.838
H -2.318 1.780 0.714
H 4.313 -2.020 -1.560
C 0.297 1.954 1.504
H -2.085 0.199 3.257
H -0.124 -2.719 0.326
H -0.647 1.036 3.828
C -1.763 0.846 0.562
O -2.227 1.130 -1.814
H -0.660 0.006 -1.110

Structure: CC(C)(C)OB(O)CC(C)(C)[C@@H]1CCCOC1

23
C5H10BN3O3S
H -2.794 -0.995 1.525
H 0.193 -2.726 0.130
N 1.630 3.489 -4.187
B 0.037 0.448 -0.683
N 2.385 3.160 -3.255
C -0.673 -1.050 1.167
H -2.249 -2.400 0.600
C 0.576 2.131 -2.855
O 0.379 2.818 -3.969
C -2.002 -1.735 1.425
H 1.386 -1.586 0.778
O -0.878 -0.317 -0.071
H -0.283 -0.610 3.230
N 1.781 2.299 -2.375
O 1.294 0.676 -0.277
S -0.722 1.177 -2.242
C -0.344 -0.073 2.283
C 0.433 -2.073 0.968
H -1.950 -2.319 2.343
H -1.127 0.679 2.365
H 1.793 1.270 -0.868
H 0.608 0.421 2.102
H 0.529 -2.685 1.865

Structure: CC(C)(C)OB(O)Sc1nnno1

38
C12H18BN3O4
C 0.456 1.609 -3.727
B 0.249 0.163 1.926
H 4.454 -0.083 -2.084
H 3.336 1.124 -2.746
H -0.277 -0.711 -1.259
H 0.908 -2.001 -1.060
O 2.725 -0.855 -2.779
H 2.686 1.587 2.043
N 3.382 1.179 0.180
C 1.305 -0.728 -2.740
H -3.736 -2.107 1.770
N 2.495 1.111 1.180
H -3.037 -1.219 0.405
H -3.723 0.045 3.080
H -2.536 -2.104 3.987
H -2.243 0.963 3.323
H -2.977 0.898 1.722
C -1.628 -1.757 3.494
C -1.991 -0.936 2.264
C 3.410 0.217 -2.138
C 0.786 -0.946 -1.312
H -0.033 3.094 -6.091
H -2.235 -2.670 1.015
C -2.804 -1.788 1.303
H -1.050 -1.190 4.223
C 0.841 0.551 -3.292
O 0.416 0.780 3.138
C 1.592 -0.088 -0.395
C 2.830 0.443 -0.783
C 1.392 0.362 0.903
H -0.299 0.651 3.759
H -0.506 3.322 -3.598
H 0.944 -1.528 -3.385
N 0.111 2.825 -4.225
O -0.626 2.690 -5.451
H -1.041 -2.625 3.199
C -2.774 0.320 2.622
O -0.805 -0.594 1.528

Structure: CC(C)(C)OB(O)c1[nH]nc2c1C[C@@H](C#CNO)OC2

32
C11H16BBrO3
C 1.531 -1.405 -0.799
H -2.032 2.458 2.386
C -1.469 3.236 -0.159
C 2.424 -2.721 1.001
H -1.005 3.114 -1.135
Br 1.631 -2.483 3.714
C -2.778 2.140 1.659
C 3.280 -3.138 -1.328
H 1.540 -1.182 -1.861
C -2.135 1.948 0.297
H 0.336 0.413 -2.263
H -3.590 0.513 -0.378
H -2.714 1.321 -1.691
C 2.397 -2.403 -0.353
H -0.709 3.538 0.561
B -0.300 0.408 -0.418
H -3.970 2.188 -0.796
H -3.221 1.206 2.001
C 0.721 -1.055 1.433
H 4.410 -1.635 -1.810
H 2.689 -3.844 -1.910
H 0.075 -0.540 2.130
H -3.558 2.898 1.603
O -0.316 0.849 -1.715
H 4.034 -3.710 -0.781
C 1.582 -2.044 1.875
O -1.137 0.924 0.507
C 0.686 -0.718 0.073
H -2.214 4.029 -0.224
H 3.093 -3.485 1.373
O 3.881 -2.280 -2.284
C -3.164 1.459 -0.711

Structure: CC(C)(C)OB(O)c1cc(Br)cc(CO)c1

28
C10H15BO2
H 1.905 2.077 -1.732
C 1.114 -2.538 3.412
H -1.511 2.683 -0.386
O 0.165 0.648 -0.486
C 1.181 -0.718 1.837
C -0.011 -3.045 2.772
B -0.529 -0.434 -0.064
H 0.782 3.261 -2.419
C -0.534 -2.380 1.668
H -2.318 1.442 -1.361
H 1.524 -3.050 4.271
H -0.942 -0.029 -2.897
H -0.309 1.397 -3.731
H 0.807 0.228 -3.016
H 1.645 0.188 1.471
C -0.167 1.513 -1.591
C -1.515 2.174 -1.350
H -0.477 -3.952 3.130
H -1.704 2.914 -2.128
H -2.083 -1.587 -0.293
C 0.937 2.557 -1.603
C -0.156 0.721 -2.890
O -1.680 -0.820 -0.700
C 1.710 -1.372 2.942
H -1.411 -2.803 1.190
H 2.586 -0.976 3.438
H 0.944 3.106 -0.662
C 0.047 -1.206 1.177

Structure: CC(C)(C)OB(O)c1ccccc1